Conformers of COc1ccc(C[C@@H](C#N)C=O)cc1 (calculated, isolated molecules, atoms numbered as in the SMILES, hydrogens last, ±0.4 kJ/mol):

conformer,shape,energy above the lowest (kJ/mol)
1,C1-O2-C3-C4 0°; C5-C6-C7-C8 86°; C6-C7-C8-C9 -59°; C7-C8-C11-O12 40°,0.00
2,C1-O2-C3-C4 179°; C5-C6-C7-C8 87°; C6-C7-C8-C9 65°; C7-C8-C11-O12 15°,0.12
3,C1-O2-C3-C4 -2°; C5-C6-C7-C8 85°; C6-C7-C8-C9 -65°; C7-C8-C11-O12 76°,0.13
4,C1-O2-C3-C4 -1°; C5-C6-C7-C8 90°; C6-C7-C8-C9 66°; C7-C8-C11-O12 15°,0.95
5,C1-O2-C3-C4 1°; C5-C6-C7-C8 102°; C6-C7-C8-C9 163°; C7-C8-C11-O12 -7°,2.34